# Calculated conformers of COC(=O)[C@H]1CC[C@@H]1OC(F)(F)F (gas phase, atoms numbered as in the SMILES, hydrogens last, ±0.4 kJ/mol)

conformer: shape | ΔE (kJ/mol)
1: C1-O2-C3-O4 -1°; O2-C3-C5-C6 119°; C7-C8-O9-C10 172°; C8-O9-C10-F11 -63° | 0.0
2: C1-O2-C3-O4 0°; O2-C3-C5-C6 112°; C7-C8-O9-C10 85°; C8-O9-C10-F11 63° | 2.4
3: C1-O2-C3-O4 1°; O2-C3-C5-C6 106°; C7-C8-O9-C10 87°; C8-O9-C10-F11 -175° | 2.5
4: C1-O2-C3-O4 1°; O2-C3-C5-C6 -68°; C7-C8-O9-C10 171°; C8-O9-C10-F11 56° | 4.1